# Conformers of COc1ccc2nc(NC(C)=O)[nH]c2c1, computed (gas phase, atoms numbered as in the SMILES, hydrogens last, from a machine-learned potential, ±0.4 kJ/mol)

conformer	shape	relative energy (kJ/mol)
1	C1-O2-C3-C4 180°; N7-C8-N9-C10 179°; C8-N9-C10-C11 -179°; hydrogen bond N13-H···O12 2.04 Å	0.00
2	C1-O2-C3-C4 -1°; N7-C8-N9-C10 -179°; C8-N9-C10-C11 178°; hydrogen bond N13-H···O12 2.04 Å	2.08
3	C1-O2-C3-C4 -180°; N7-C8-N9-C10 0°; C8-N9-C10-C11 1°	31.18